Vibrations, computed (isolated molecules, harmonic):

CCO[C@H]1NC[C@H]2SCC[C@@]23S[C@@H](C(N)=O)[C@H]13, C11H18N2O2S2:

Vibrational wavenumbers, cm⁻¹: 40, 44, 76, 80, 96, 104, 129, 147, 188, 207, 239, 255, 263, 276, 290, 356, 403, 409, 421, 425, 465, 496, 509, 534, 584, 599, 613, 645, 673, 698, 731, 737, 793, 806, 830, 856, 862, 897, 929, 934, 957, 993, 1002, 1060, 1062, 1074, 1093, 1125, 1136, 1142, 1151, 1160, 1174, 1190, 1198, 1211, 1230, 1251, 1263, 1286, 1304, 1312, 1321, 1331, 1342, 1371, 1372, 1402, 1408, 1422, 1441, 1484, 1493, 1496, 1501, 1505, 1512, 1527, 1536, 1657, 1757, 2988, 2990, 2998, 3023, 3042, 3049, 3066, 3080, 3087, 3092, 3116, 3128, 3131, 3132, 3146, 3521, 3562, 3694
Zero-point energy: 184.0 kcal/mol
Entropy at 298.15 K (vibrations below 60 cm^-1 counted as 60): 548.9 J/(mol K)
Rotational constants (GHz): 0.544, 0.311, 0.220

CCc1ccc(N)nc1, C7H10N2:

Vibrational wavenumbers, cm⁻¹: 44, 101, 208, 219, 317, 356, 386, 418, 428, 496, 545, 612, 656, 746, 777, 790, 836, 869, 949, 981, 984, 1039, 1062, 1095, 1108, 1155, 1248, 1273, 1307, 1338, 1353, 1364, 1413, 1442, 1494, 1504, 1512, 1539, 1621, 1640, 1667, 3036, 3038, 3078, 3115, 3119, 3154, 3168, 3193, 3576, 3691
Zero-point energy: 101.6 kcal/mol
Entropy at 298.15 K (vibrations below 60 cm^-1 counted as 60): 377.7 J/(mol K)
Rotational constants (GHz): 4.544, 0.980, 0.865

COC(=O)n1cnc(C#N)c1OCCCc1nn[nH]n1, C10H11N7O3:

Vibrational wavenumbers, cm⁻¹: 24, 35, 50, 65, 77, 88, 101, 123, 145, 161, 165, 192, 211, 235, 286, 304, 312, 358, 366, 380, 434, 483, 504, 518, 566, 599, 647, 665, 697, 706, 724, 736, 753, 786, 841, 848, 863, 904, 948, 984, 1016, 1043, 1049, 1060, 1092, 1108, 1145, 1167, 1181, 1190, 1224, 1230, 1247, 1258, 1266, 1282, 1302, 1318, 1340, 1382, 1401, 1404, 1420, 1459, 1479, 1483, 1486, 1498, 1501, 1504, 1519, 1543, 1564, 1630, 1806, 2279, 3054, 3062, 3078, 3082, 3101, 3113, 3140, 3171, 3198, 3283, 3642
Zero-point energy: 145.4 kcal/mol
Entropy at 298.15 K (vibrations below 60 cm^-1 counted as 60): 574.0 J/(mol K)
Rotational constants (GHz): 0.503, 0.360, 0.269

FCCN=C=S, C3H4FNS:

Vibrational wavenumbers, cm⁻¹: 34, 67, 185, 316, 456, 476, 538, 698, 889, 947, 1105, 1122, 1168, 1268, 1312, 1390, 1427, 1494, 1512, 2101, 3062, 3065, 3116, 3128
Zero-point energy: 44.1 kcal/mol
Entropy at 298.15 K (vibrations below 60 cm^-1 counted as 60): 346.5 J/(mol K)
Rotational constants (GHz): 6.346, 1.483, 1.243

C[Si](C)(C)CC(Cl)=C=O, C6H11ClOSi:

Vibrational wavenumbers, cm⁻¹: 24, 50, 92, 135, 150, 158, 162, 169, 191, 216, 222, 229, 274, 366, 472, 586, 594, 644, 672, 679, 705, 714, 732, 776, 812, 867, 874, 881, 1061, 1165, 1212, 1290, 1290, 1298, 1375, 1441, 1457, 1459, 1461, 1469, 1472, 1478, 2188, 3010, 3026, 3027, 3030, 3063, 3107, 3109, 3110, 3112, 3114, 3128
Zero-point energy: 96.4 kcal/mol
Entropy at 298.15 K (vibrations below 60 cm^-1 counted as 60): 472.1 J/(mol K)
Rotational constants (GHz): 1.638, 0.725, 0.602